Isomers (calculated, isolated molecules, 298.15 K)

C12H18OSi (±0.2 kcal/mol)

isomer	ΔH relative to the lowest isomer listed (kcal/mol)
C[Si](C)(C)[C@H]1C[C@H]1/C=C\c1ccco1	1.3
C[Si](C)(C)[C@H]1C[C@H]1/C=C/c1ccco1	0.2
C[Si](C)(C)[C@H]1C[C@@H]1/C=C/c1ccco1	0.2
C[Si](C)(C)[C@H]1C[C@@H]1/C=C\c1ccco1	0.0

C13H12F3OP (±0.8 kcal/mol)

isomer	ΔH relative to the lowest isomer listed (kcal/mol)
CP(C)c1ccc(-c2ccc(C(F)(F)F)cc2)o1	12.4
CP(C)c1ccc2c(OC(F)(F)F)cccc2c1	0.0

C12H21FN4O2S (±0.3 kcal/mol)

isomer	ΔH relative to the lowest isomer listed (kcal/mol)
CO[C@]1(OCn2nccn2)C[C@@H](N(C)C)[C@](F)(SC)C1	2.6
CO[C@]1(OCn2nccn2)C[C@H](N(C)C)[C@@](F)(SC)C1	2.3
CO[C@]1(OCn2nccn2)C[C@@H](N(C)C)[C@@](F)(SC)C1	1.9
CO[C@]1(OCn2nccn2)C[C@H](N(C)C)[C@](F)(SC)C1	0.0

C12H12ClNO2 (±0.7 kcal/mol)

isomer	ΔH relative to the lowest isomer listed (kcal/mol)
C#CCCC[C@H](Cl)c1ccc([N+](=O)[O-])cc1	115.0
C=CC/C=N/OC(=O)Cc1ccc(Cl)cc1	65.0
C#Cc1c(Cl)ccc(C(C)=O)c1[C@H](N)CO	62.7
CC(=O)C[C@H]1C(=O)N[C@H]1c1ccc(Cl)cc1	19.4
C[C@H](Cc1ccc(C#N)cc1)OC(=O)CCl	14.9
C[C@H](CCl)OC(=O)Cc1ccc(C#N)cc1	12.1
N#Cc1ccc([C@H](Cl)CCCC(=O)O)cc1	4.6
NC(=O)[C@H]1CC[C@@H](c2ccc(Cl)cc2)C1=O	0.0

C11H11NO (±0.6 kcal/mol)

isomer	ΔH relative to the lowest isomer listed (kcal/mol)
C=C/C=C(/C=O)c1ccc(N)cc1	2.9
C=C[C@H]1C(=O)N[C@@H]1c1ccccc1	0.0
C=C[C@H]1NC(=O)[C@@H]1c1ccccc1	0.0

C10H13NO2 (±0.6 kcal/mol)

isomer	ΔH relative to the lowest isomer listed (kcal/mol)
COC[C@H](C(N)=O)c1ccccc1	10.2
O=C(CCc1ccccc1)NCO	0.0

C15H17N3O (±0.3 kcal/mol)

isomer	ΔH relative to the lowest isomer listed (kcal/mol)
c1cnc2ncc(CO[C@H]3CC[C@H]4N[C@@H]4C3)cc2c1	35.8
c1cnc2ncc(CO[C@H]3CC[C@@H]4N[C@@H]4C3)cc2c1	0.1
c1cnc2ncc(CO[C@H]3CC[C@H]4N[C@H]4C3)cc2c1	0.0

C15H17N3O2S (±0.9 kcal/mol)

isomer	ΔH relative to the lowest isomer listed (kcal/mol)
CC(=O)N/C=C\[C@H]1CS[C@H](C#CN)c2cccc(NO)c21	76.6
CC(C)(C/N=N/c1ccco1)c1cc(S)ccc1C(N)=O	37.4
O=S(=O)(c1cnc2ccccc2n1)[C@]12CCC[C@H]1NCC2	15.6
C[C@H](Oc1cccnc1)SCNC(=O)Nc1ccccc1	0.6
C[C@H]1CCCS[C@@]1(C)OC(=O)c1cnc2cnccc2n1	0.0